Computed geometry (gas phase, Å, at the energy minimum)

34
C14H17FOS
H 0.421 -3.566 -0.804
O 2.710 0.170 1.069
C -0.447 0.484 -3.602
C 1.949 2.621 1.593
H 0.050 1.143 0.355
H -1.374 -3.128 1.642
H -0.924 0.971 3.284
H -2.434 -0.290 -3.463
C -0.035 -3.003 0.004
C 0.384 -1.560 0.071
C 0.824 0.563 -3.066
H -1.353 -0.886 1.147
C -0.266 -0.816 1.244
H 1.222 3.203 2.154
C -1.173 -0.924 -1.822
C -1.457 -0.249 -3.004
C -0.862 1.373 2.278
C -1.621 2.414 1.934
H -1.584 2.829 0.936
H 2.960 2.898 1.879
H 1.465 -1.534 0.214
H -2.302 2.867 2.639
H -1.109 -4.676 0.680
H 1.815 2.745 0.520
H 1.584 1.143 -3.569
C 0.073 0.676 1.342
H 2.068 -0.053 -1.425
F -0.713 1.138 -4.747
H -0.000 -1.309 2.183
C -0.885 -3.628 0.818
C 0.096 -0.864 -1.245
S 1.778 0.879 1.986
C 1.088 -0.116 -1.879
H -1.947 -1.514 -1.347

Structure: C=C[C@H](C[C@@H](C=C)[S@](C)=O)c1ccc(F)cc1

27
C9H16S2
H 0.015 -1.813 -4.182
H -0.626 -1.093 -0.498
C 2.316 1.126 1.461
H 2.471 2.824 2.688
C 0.289 -1.015 2.692
H 0.258 -1.894 3.330
H -0.720 -0.794 2.349
C 0.236 0.799 0.046
H -1.888 1.486 -1.613
H 2.189 -0.008 -0.324
H 0.859 2.622 1.818
H -0.357 -2.526 -2.601
H -1.489 -1.370 -3.350
C -0.525 -0.095 -0.929
H -3.005 -1.246 -0.774
S 0.454 -0.266 -2.457
C 1.559 0.223 0.537
H 3.318 0.791 1.701
H -0.421 0.997 0.896
H 0.681 -0.174 3.262
H -3.962 0.217 -1.377
H 0.433 1.766 -0.426
S 1.384 -1.419 1.321
C -1.871 0.465 -1.247
C 1.852 2.246 2.018
C -3.007 -0.222 -1.128
C -0.442 -1.630 -3.212

Structure: C=C[C@H](C[C@@H](C=C)SC)SC

28
C10H15NO2
H -1.017 -1.078 -3.323
C -0.679 0.433 -0.186
H 3.788 -2.816 1.684
C -1.049 -0.522 -1.292
H -0.111 -1.162 1.165
C -2.325 0.567 1.705
H -3.245 0.945 2.130
C 2.601 -1.175 1.119
H -0.158 0.504 -2.901
H -2.998 1.460 -1.308
H 1.519 -1.191 -0.734
C -0.727 -0.356 -2.573
H -0.187 1.298 -0.644
C 3.119 -2.390 0.952
H 2.884 -2.987 0.081
H -1.614 -1.397 -0.983
C 0.302 -0.225 0.787
O 2.449 1.609 0.424
H -1.748 -0.112 2.314
N 2.253 0.712 -0.381
H -2.171 2.805 -0.544
C 1.642 -0.567 0.147
H -3.666 2.180 0.166
H 2.843 -0.576 1.988
H 0.480 0.430 1.640
C -2.746 1.899 -0.342
C -1.938 0.943 0.485
O 2.501 0.770 -1.575

Structure: C=C[C@@H](C[C@@H](C=C)C(=C)C)[N+](=O)[O-]

28
C9H14N2O3
C -0.166 0.852 -0.683
O -2.543 -0.915 0.702
H -0.036 -1.271 -3.721
N 0.541 -1.416 0.058
C 0.161 -0.592 -1.086
C 0.956 -0.961 -3.416
H 1.725 -0.945 -4.173
H 1.364 -1.551 2.953
H 2.808 -2.230 2.212
H 0.746 1.363 -0.382
O -3.080 0.579 -0.774
C 1.747 -2.050 2.063
H -2.061 2.887 -0.019
H -0.742 -1.053 -1.492
C -1.251 2.958 1.926
C 1.214 -0.611 -2.158
H -0.732 2.431 2.715
H -0.747 0.465 1.368
C -1.545 2.362 0.773
H 2.204 -0.300 -1.851
O 2.309 -0.163 0.703
C -1.143 0.953 0.482
H 1.226 -2.996 1.940
H -0.584 1.365 -1.550
N -2.368 0.145 0.117
C 1.577 -1.124 0.884
H -0.068 -2.174 0.307
H -1.511 3.991 2.103

Structure: C=C[C@H](C[C@@H](C=C)[N+](=O)[O-])NC(C)=O